## Calculated acidities (gas phase, 298.15 K, ±0.5 kcal/mol)

### C=CCC1NC(=O)C1C1CO1

| ion formed | atom | deprotonation enthalpy (kcal/mol) |
| --- | --- | --- |
| C=CCC1[N-]C(=O)C1C1CO1 | N | 352.2 |
| C=CCC1NC(=O)[C-]1C1CO1 | C | 362.7 |

### C=CCC1NC(=O)C1N

| ion formed | atom | deprotonation enthalpy (kcal/mol) |
| --- | --- | --- |
| C=CCC1[N-]C(=O)C1N | N | 354.8 |
| C=CCC1NC(=O)[C-]1N | C | 372.0 |
| C=CCC1NC(=O)C1[NH-] | N | 380.0 |

### CC#CC1C(=O)NC1C#N

| ion formed | atom | deprotonation enthalpy (kcal/mol) |
| --- | --- | --- |
| CC#CC1C(=O)[N-]C1C#N | N | 338.9 |
| CC#C[C-]1C(=O)NC1C#N | C | 345.3 |
| CC#CC1C(=O)N[C-]1C#N | C | 362.2 |

### CC#CC1C(=O)NC1C(C)=O

| ion formed | atom | deprotonation enthalpy (kcal/mol) |
| --- | --- | --- |
| CC#CC1C(=O)[N-]C1C(C)=O | N | 345.2 |
| CC#C[C-]1C(=O)NC1C(C)=O | C | 351.0 |
| [CH2-]C(=O)C1NC(=O)C1C#CC | C | 353.0 |
| CC#CC1C(=O)N[C-]1C(C)=O | C | 358.3 |